**Computed enthalpies of isomers (isolated molecules, 298.15 K)**

**C15H14N6O2S (±1.4 kJ/mol)**

isomer	enthalpy above the lowest of these (kJ/mol)
S[C@@H](C/N=C/c1ncccn1)Oc1ccc(Nc2ncno2)cc1	0.0
S[C@@H](C/N=C\c1ncccn1)Oc1ccc(Nc2ncno2)cc1	12.2

**C4H7ClO (±0.7 kJ/mol)**

isomer	enthalpy above the lowest of these (kJ/mol)
C[C@@H]1O[C@H]1CCl	0.0
C[C@@H]1O[C@@H]1CCl	4.6

**C9H5N5O4 (±3 kJ/mol)**

isomer	enthalpy above the lowest of these (kJ/mol)
O=C(Oc1cncnc1)c1cnc(C(=O)O)nn1	0.0
N#Cc1cc(C#C[N+](=O)[O-])nc([N+](=O)[O-])c1CN	693.0

**C4H5NO4 (±0.8 kJ/mol)**

isomer	enthalpy above the lowest of these (kJ/mol)
O=C/C=C/[C@@H](O)[N+](=O)[O-]	0.0
O=C/C=C\[C@@H](O)[N+](=O)[O-]	11.2

**C11H14O2Si (±1 kJ/mol)**

isomer	enthalpy above the lowest of these (kJ/mol)
C=CO[C@@H](/C=C/[SiH3])Oc1ccccc1	0.0
C=CO[C@@H](/C=C\[SiH3])Oc1ccccc1	1.8

**C9H14N2O3 (±3 kJ/mol)**

isomer	enthalpy above the lowest of these (kJ/mol)
CC(C)(C)[C@@H]1C(=O)NC(=O)[C@H]1C(N)=O	0.0
CC(=O)N[C@@H]1C(=O)NC(=O)[C@H]1C(C)C	33.4
CC(=O)N[C@@H]1C[C@@H](C(N)=O)CCC1=O	47.2
CC(=O)N[C@@H]1CCN(C(C)=O)C(=O)C1	70.7
CC(=O)NN1CC[C@@H](C(C)=O)CC1=O	184.9

**C10H16N2O4 (±3 kJ/mol)**

isomer	enthalpy above the lowest of these (kJ/mol)
C=CCNC(=O)[C@@H](CNC(C)=O)OC(C)=O	0.0
CC[C@@H](C)O[C@@H](COc1cn[nH]c1)C(=O)O	155.9
O=C(C[N+](=O)[O-])[C@@H]1CCC[C@@H]2NCOC[C@H]21	343.4

**C4H9NO3S (±1.7 kJ/mol)**

isomer	enthalpy above the lowest of these (kJ/mol)
N[C@@H](S)C(=O)OCCO	0.0
CC(=O)CNS(C)(=O)=O	14.6
C[S@@](=O)CC(=O)NCO	14.6
CS(=O)(=O)N1CCCO1	194.2
CSC[C@@H](O)C[N+](=O)[O-]	257.4